**Bond dissociation enthalpy by substituent, computed (gas phase, 298.15 K, from a machine-learned potential, ±2 kJ/mol)**

| substituent | molecule | product | bond dissociation enthalpy (kJ/mol) |
| --- | --- | --- | --- |
| acetyl | CC(=O)CC(C)CNC(C)=O | CC(=O)[CH]C(C)CNC(C)=O + [H] | 388 |
| mercapto | CC(=O)NCC(C)CS | CC(=O)NCC(C)[CH]S + [H] | 399 |
| acetoxy | CC(=O)NCC(C)COC(C)=O | CC(=O)NCC(C)[CH]OC(C)=O + [H] | 407 |
| benzyl | CC(=O)NCC(C)CCc1ccccc1 | CC(=O)NCC(C)[CH]Cc1ccccc1 + [H] | 415 |
| trifluoromethyl | CC(=O)NCC(C)CC(F)(F)F | CC(=O)NCC(C)[CH]C(F)(F)F + [H] | 424 |